Calculated heats of reaction (gas phase, 298.15 K, from a machine-learned potential, ±0.03 eV):

| reaction | type | reaction enthalpy (eV) | Gibbs energy of reaction (eV) |
| --- | --- | --- | --- |
| NC(CBr)CCO + methane, C → CCC(N)CBr + methanol, CO | exchange of groups with methane | 0.317 | 0.210 |
| NC(CBr)CCO + hydrogen chloride, Cl → NC(CCl)CCO + hydrogen bromide, Br | exchange of bromine for chlorine | 0.055 | 0.058 |
| NC(CBr)CCO + chlorine, ClCl → NC(CBr)C(Cl)CO + hydrogen chloride, Cl | chlorination of a saturated carbon | -1.291 | -1.247 |
| NC(CBr)CCO + methane, C → 1-propanol, CCCO + NCCBr | exchange of groups with methane | 0.331 | 0.206 |
| NC(CBr)CCO + chlorine, ClCl → NC(CCO)C(Cl)Br + hydrogen chloride, Cl | chlorination of a saturated carbon | -1.170 | -1.134 |
| NC(CBr)CCO → C=C(N)CCO + hydrogen bromide, Br | loss of hydrogen bromide | 0.510 | 0.029 |
| NC(CBr)CCO → C=CC(N)CBr + water, O | loss of water | 0.449 | -0.057 |
| NC(CBr)CCO + ammonia, N → NCC(N)CCO + hydrogen bromide, Br | exchange of bromine for amino | 0.217 | 0.271 |
| NC(CC(=O)O)C(=O)O + chlorine, ClCl → NC(Cl)(CC(=O)O)C(=O)O + hydrogen chloride, Cl | chlorination of a saturated carbon | -1.327 | -1.290 |
| NC(CC(=O)O)C(=O)O + methanol, CO → COC(=O)C(N)CC(=O)O + water, O | esterification with methanol | -0.212 | -0.166 |
| NC(CC(=O)O)C(=O)O → NCCC(=O)O + carbon dioxide, O=C=O | loss of carbon dioxide | -0.228 | -0.709 |
| NC(CC(=O)O)C(=O)O + chlorine, ClCl → NC(C(=O)O)C(Cl)C(=O)O + hydrogen chloride, Cl | chlorination of a saturated carbon | -1.119 | -1.080 |
| NC(CC(=O)O)C(=O)O + methane, C → acetic acid, CC(=O)O + NCCC(=O)O | exchange of groups with methane | 0.166 | 0.032 |
| NC(CC(=O)O)C(=O)O + methylamine, CN → CNC(=O)C(N)CC(=O)O + water, O | condensation of the acid with methylamine | -0.411 | -0.381 |
| NC(CC(=O)O)C(=O)O + methane, C → CCC(N)C(=O)O + formic acid, O=CO | exchange of groups with methane | 0.451 | 0.333 |
| NC(CC(=O)O)C(=O)O + methylamine, CN → CNC(=O)CC(N)C(=O)O + water, O | condensation of the acid with methylamine | -0.322 | -0.301 |
| NC(CC=O)CC(=O)O + chlorine, ClCl → NC(Cl)(CC=O)CC(=O)O + hydrogen chloride, Cl | chlorination of a saturated carbon | -1.435 | -1.419 |
| NC(CC=O)CC(=O)O + methanol, CO → COC(O)CC(N)CC(=O)O | addition of methanol to the carbonyl group | -0.478 | 0.043 |
| NC(CC=O)CC(=O)O + water, O → NC(CC(=O)O)CC(O)O | hydration of the carbonyl group | -0.312 | 0.187 |
| NC(CC=O)CC(=O)O → CC(N)CC=O + carbon dioxide, O=C=O | loss of carbon dioxide | -0.259 | -0.755 |
| NC(CC=O)CC(=O)O + hydrogen, [H][H] → NC(CCO)CC(=O)O | hydrogenation of the C=O bond | -0.733 | -0.364 |
| NC(CC=O)CC(=O)O + hydrogen cyanide, C#N → N#CC(O)CC(N)CC(=O)O | addition of hydrogen cyanide to the carbonyl group | -0.528 | -0.042 |
| NC(CC=O)CC(=O)O + hydrogen peroxide, OO → NC(CC(=O)O)CC(=O)O + water, O | oxidation of the C(=O)-H group with hydrogen peroxide | -3.825 | -3.775 |
| NC(CC=O)CC(=O)O + methylamine, CN → CN=CCC(N)CC(=O)O + water, O | imine formation with methylamine | -0.181 | -0.113 |
| NC(CCF)C(F)(F)F + chlorine, ClCl → NC(C(Cl)CF)C(F)(F)F + hydrogen chloride, Cl | chlorination of a saturated carbon | -1.151 | -1.098 |
| NC(CCF)C(F)(F)F + methane, C → CCCF + NCC(F)(F)F | exchange of groups with methane | 0.170 | 0.083 |
| NC(CCF)C(F)(F)F + chlorine, ClCl → NC(CC(F)Cl)C(F)(F)F + hydrogen chloride, Cl | chlorination of a saturated carbon | -1.389 | -1.338 |
| NC(CCF)C(F)(F)F + methane, C → CC(N)CCF + fluoroform, FC(F)F | exchange of groups with methane | 0.355 | 0.291 |